## Reaction thermochemistry (calculated, isolated molecules, 298.15 K, ±0.6 to 1.3 kcal/mol)

reaction	reaction enthalpy (kcal/mol)	ΔG (kcal/mol)
CC(C)(C)c1c(C#N)cccc1C=NO + nitric acid (O[N+](=O)[O-]) ⇌ CC(C)(C)c1c(C=NO)ccc([N+](=O)[O-])c1C#N + water (O)	-21.8	-20.5
CC(C)(C)c1c(C#N)cccc1C=NO + chlorine (ClCl) ⇌ CC(C)(CCl)c1c(C#N)cccc1C=NO + hydrogen chloride (Cl)	-29.2	-28.5
CC(C)(C)c1c(C(=O)NC2CCCCN2)ccc2c1CCCC2 + water (O) ⇌ CC(C)(C)c1c(C(=O)O)ccc2c1CCCC2 + NC1CCCCN1	6.1	3.9
CC(C)(C)c1c(C(=O)NC2CCCCN2)ccc2c1CCCC2 + nitric acid (O[N+](=O)[O-]) ⇌ CC(C)(C)c1c(C(=O)NC2CCCCN2)cc([N+](=O)[O-])c2c1CCCC2 + water (O)	-25.8	-24.1
CC(C)(C)c1c(C=NO)cnnc1S(N)(=O)=O + hydrogen ([H][H]) ⇌ CC(C)(C)c1c(CNO)cnnc1S(N)(=O)=O	-11.5	-2.9
CC(C)(C)c1c(C=NO)cnnc1S(N)(=O)=O + methane (C) ⇌ ethane (CC) + CC(C)c1c(C=NO)cnnc1S(N)(=O)=O	-5.7	-8.0
CC(C)(C)c1c(OC(F)F)ccc(C=NO)c1Br + chlorine (ClCl) ⇌ CC(C)(C)c1c(Br)c(C=NO)cc(Cl)c1OC(F)F + hydrogen chloride (Cl)	-26.6	-25.8
CC(C)(C)c1c(OC(F)F)ccc(C=NO)c1Br + methane (C) ⇌ isobutane (CC(C)C) + Cc1c(OC(F)F)ccc(C=NO)c1Br	-10.7	-14.2
CC(C)(C)c1c[nH]c(C(=O)CNO)n1 + hydrogen cyanide (C#N) ⇌ CC(C)(C)c1c[nH]c(C(O)(C#N)CNO)n1	-8.6	2.5
CC(C)(C)c1c[nH]c(C(=O)CNO)n1 + chlorine (ClCl) ⇌ CC(C)(C)c1nc(C(=O)CNO)[nH]c1Cl + hydrogen chloride (Cl)	-24.6	-24.6
CC(C)(C)c1c[nH]c(OC2CCC(Br)CN2CN)n1 + nitric acid (O[N+](=O)[O-]) ⇌ CC(C)(C)c1nc(OC2CCC(Br)CN2CN)[nH]c1[N+](=O)[O-] + water (O)	-26.6	-24.1
CC(C)(C)c1c[nH]c(OC2CCC(Br)CN2CN)n1 ⇌ CC(C)(C)c1c[nH]c(OC2CCC=CN2CN)n1 + hydrogen bromide (Br)	14.5	2.5
CC(C)(C)c1c[nH]nn1 + methane (C) ⇌ ethane (CC) + CC(C)c1c[nH]nn1	5.5	4.0
CC(C)(C)c1c[nH]nn1 + nitric acid (O[N+](=O)[O-]) ⇌ CC(C)(C)c1nn[nH]c1[N+](=O)[O-] + water (O)	-22.4	-20.4
CC(C)(C)c1cc(Br)cc(CN)c1 + nitric acid (O[N+](=O)[O-]) ⇌ CC(C)(C)c1cc(Br)c([N+](=O)[O-])c(CN)c1 + water (O)	-24.5	-22.8
CC(C)(C)c1cc(Br)cc(CN)c1 + chlorine (ClCl) ⇌ CC(C)(CCl)c1cc(Br)cc(CN)c1 + hydrogen chloride (Cl)	-28.5	-27.7